Bonds broken and formed (calculated, gas phase, 298.15 K, bond dissociation enthalpies in kJ/mol, from a machine-learned potential, ±2 kJ/mol)

CC(=O)CC(O)COO + ammonia, N → hydroxylamine, NO + CC(=O)CC(O)CO: ΔH -79 kJ/mol
  broken: O-O in CC(=O)CC(O)COO 184, N-H in ammonia, N 449
  formed: O-N in hydroxylamine, NO 266, O-H in CC(=O)CC(O)CO 446

FC(F)C(Cl)CCc1cccs1 + hydrogen bromide, Br → FC(F)C(Cl)CCBr + thiophene, c1ccsc1: ΔH 30 kJ/mol
  broken: C-C in FC(F)C(Cl)CCc1cccs1 458, Br-H in hydrogen bromide, Br 365
  formed: C-Br in FC(F)C(Cl)CCBr 300, C-H in thiophene, c1ccsc1 493